**Geometry, calculated (isolated molecules, Å, at the energy minimum)**

**N=C(CCC(=O)O)OCCc1ccccc1, C12H15NO3**

Rotational constants (GHz): 0.810, 0.440, 0.340

31
N=C(CCC(=O)O)OCCc1ccccc1 C12H15NO3
H 2.506 -1.680 2.539
H 0.475 2.546 -0.369
N -1.845 -1.721 2.441
C 1.883 -0.576 0.863
H -1.855 -0.299 -2.552
H 1.753 -0.385 -0.999
H -0.005 -0.595 -4.151
H -2.934 0.220 1.234
C 1.281 0.824 -3.175
O 1.621 -1.091 -0.347
C -0.824 1.156 -1.355
O -0.883 0.019 1.329
H 2.320 2.275 -1.979
H 0.781 -0.005 3.233
C 1.583 -1.551 1.974
C 0.501 -1.009 2.915
C 0.359 1.875 -1.209
C -0.845 -0.962 2.249
O 2.316 0.533 1.039
H 1.289 -2.512 1.559
C -1.946 1.302 -0.363
C 0.101 0.098 -3.328
H -2.895 1.418 -0.891
H -2.218 -0.822 0.004
H -1.796 2.198 0.239
C -2.086 0.107 0.560
H -1.631 -2.396 3.167
H 0.435 -1.647 3.794
C 1.406 1.715 -2.114
H 2.092 0.699 -3.879
C -0.940 0.267 -2.426

**N=C(CCCO)OCC(F)F, C6H11F2NO2**

Rotational constants (GHz): 1.633, 0.708, 0.570

22
N=C(CCCO)OCC(F)F C6H11F2NO2
C 1.512 0.250 -1.053
F -2.070 -1.926 2.740
H -0.009 -2.553 1.321
H 2.600 0.269 -1.014
H 2.404 -0.210 1.311
C 1.009 -0.557 0.107
H -0.920 1.451 -0.024
C 0.973 1.686 -1.046
F -2.452 -0.377 1.238
H -0.820 -0.412 2.379
C -1.473 -1.097 1.846
H -1.499 -2.579 0.327
C -0.764 -1.951 0.823
H -0.855 2.803 -1.146
N 1.519 -0.701 1.259
C -0.547 1.769 -1.001
H 1.331 2.181 -1.949
H 1.215 -0.243 -1.977
O -0.176 -1.150 -0.196
H -1.196 0.104 -1.726
H 1.378 2.229 -0.189
O -1.160 1.014 -2.031

**N=C(CCCO)OCc1cccs1, C9H13NO2S**

Rotational constants (GHz): 1.255, 0.389, 0.344

26
N=C(CCCO)OCc1cccs1 C9H13NO2S
H 2.690 -0.164 -2.466
H -3.113 0.599 3.835
H -0.458 -1.796 -1.046
C -2.234 0.863 1.817
C 1.529 -1.888 -1.883
C 0.477 -2.339 -0.879
H 0.838 1.024 -3.393
H 2.582 -0.405 -0.724
H -2.979 0.371 1.209
C 2.022 -0.454 -1.657
H 2.390 -2.555 -1.823
H -1.024 1.878 4.779
H 0.270 -3.398 -1.026
N 0.359 1.207 -2.518
C -2.307 0.986 3.231
H -1.533 1.160 -0.776
H -0.426 2.493 -0.462
H 0.789 -1.266 0.693
O 0.414 0.617 -0.320
S -0.135 2.128 2.525
C -1.231 1.649 3.747
H 1.110 -1.978 -2.888
C 0.891 0.532 -1.585
C -0.713 1.493 -0.140
O 0.903 -2.193 0.462
C -1.111 1.438 1.289

**N=C(CCCl)OCCCl, C5H9Cl2NO**

Rotational constants (GHz): 1.925, 0.530, 0.468

18
N=C(CCCl)OCCCl C5H9Cl2NO
H -0.125 2.311 -1.074
H 2.526 0.752 -0.027
C 1.582 1.102 0.397
Cl -0.047 1.083 2.580
H -0.397 -2.348 -1.342
H 1.593 2.190 0.410
C -0.685 -1.310 -1.205
C 0.458 0.630 -0.483
H -0.784 -0.815 -2.167
C 1.479 0.561 1.810
H -1.882 -1.683 0.550
H -2.296 -0.185 -0.320
O 0.379 -0.717 -0.452
H 1.477 -0.523 1.816
Cl -3.249 -2.089 -1.319
C -1.978 -1.216 -0.425
N -0.337 1.326 -1.181
H 2.287 0.933 2.431

**N=C(CCCl)OCCc1ccccc1, C11H14ClNO**

Rotational constants (GHz): 0.823, 0.467, 0.344

28
N=C(CCCl)OCCc1ccccc1 C11H14ClNO
C -0.931 -0.932 2.687
H -1.551 -2.838 1.884
C 1.718 0.480 -2.017
C 1.726 -0.589 -2.906
C 0.574 -1.345 -3.099
H -1.927 1.415 2.898
H 0.578 -2.177 -3.789
H -1.492 0.301 -0.974
Cl -2.973 -1.263 0.905
O 0.676 0.315 1.551
H -0.075 -1.421 3.157
H -1.722 -0.829 3.427
H 1.115 2.787 -0.685
C -0.585 -1.020 -2.402
H 2.629 -0.831 -3.450
H 2.619 1.065 -1.874
H 2.281 1.268 0.839
C -0.588 0.053 -1.516
C -0.489 0.426 2.216
H 1.153 2.314 1.743
C -1.399 -1.819 1.546
H -1.488 -1.598 -2.546
H -0.696 -1.804 0.718
H -0.451 2.248 -0.087
C 1.235 1.517 1.006
C 0.566 1.925 -0.299
C 0.563 0.811 -1.309
N -1.067 1.543 2.376